Computed enthalpies of isomers (isolated molecules, 298.15 K)

C4H8O2 (±0.007 eV):

isomer	enthalpy above the lowest of these (eV)
O[C@@H]1CC[C@H]1O	0.000
O[C@@H]1CC[C@@H]1O	0.022

C15H26N4O3 (±0.014 eV):

isomer	enthalpy above the lowest of these (eV)
C=C[C@@]12CNCN[C@@H]1CCN[C@@H]2C(=O)O[C@H](N)[C@@H]1CC[C@H]1O	0.000
C=C[C@@]12CNCN[C@@H]1CCN[C@@H]2C(=O)O[C@H](N)[C@H]1CC[C@@H]1O	0.101
C=C[C@@]12CNCN[C@@H]1CCN[C@@H]2C(=O)O[C@@H](N)[C@H]1CC[C@H]1O	0.111
C=C[C@@]12CNCN[C@@H]1CCN[C@H]2C(=O)O[C@@H](N)[C@@H]1CC[C@H]1O	0.239

C4H8N2O3S (±0.02 eV):

isomer	enthalpy above the lowest of these (eV)
CSNC(=O)NCC(=O)O	0.000
NC(=O)COC(=O)[C@@H](N)S	0.222
NC(=O)[C@@H](N)C(=O)OCS	0.231
C=CNC(=O)NS(C)(=O)=O	0.899
CSNC(=O)NOC(C)=O	1.828
C[S@@](=O)NC(=O)N[C@@H]1CO1	2.300